**Effects of one substituent, computed (isolated molecules, 298.15 K, machine-learned potential, ±1.9 kJ/mol)**

Bond dissociation enthalpy:

substituent: molecule; product; bond dissociation enthalpy (kJ/mol)
ethynyl: C#CCOC(=S)CC#CC; C#C[CH]OC(=S)CC#CC + [H]; 368
dimethylphosphino: CC#CCC(=S)OCP(C)C; CC#CCC(=S)O[CH]P(C)C + [H]; 398
mercapto: CC#CCC(=S)OCS; CC#CCC(=S)O[CH]S + [H]; 404
chloro: CC#CCC(=S)OCCl; CC#CCC(=S)O[CH]Cl + [H]; 410
cyanomethyl: CC#CCC(=S)OCCC#N; CC#CCC(=S)O[CH]CC#N + [H]; 416
H: CC#CCC(=S)OC; [CH2]OC(=S)CC#CC + [H]; 416

Deprotonation enthalpy:

substituent: molecule; product; deprotonation enthalpy (kJ/mol)
acetamido: CC(=O)NCC(=N)N; CC(=O)NCC(=N)[NH-]; 1483
4-(trifluoromethyl)phenyl: N=C(N)Cc1ccc(C(F)(F)F)cc1; N=C([NH-])Cc1ccc(C(F)(F)F)cc1; 1490
4-pyridyl: N=C(N)Cc1ccncc1; N=C([NH-])Cc1ccncc1; 1495
trifluoromethyl: N=C(N)CC(F)(F)F; N=C([NH-])CC(F)(F)F; 1495
4-chlorophenyl: N=C(N)Cc1ccc(Cl)cc1; N=C([NH-])Cc1ccc(Cl)cc1; 1500
2-oxopropyl: CC(=O)CCC(=N)N; CC(=O)CCC(=N)[NH-]; 1502
4-fluorophenyl: N=C(N)Cc1ccc(F)cc1; N=C([NH-])Cc1ccc(F)cc1; 1505
methylsulfinyl: CS(=O)CC(=N)N; CS(=O)CC(=N)[NH-]; 1506
methylthio: CSCC(=N)N; CSCC(=N)[NH-]; 1519
ethynyl: C#CCC(=N)N; C#CCC(=N)[NH-]; 1520
4-methoxyphenyl: COc1ccc(CC(=N)N)cc1; COc1ccc(CC(=N)[NH-])cc1; 1521
aminomethyl: N=C(N)CCN; N=C([NH-])CCN; 1523